**Calculated effects of one substituent (gas phase, 298.15 K, machine-learned potential, ±0.5 kcal/mol)**

Bond dissociation enthalpy:

substituent	molecule	product	bond dissociation enthalpy (kcal/mol)
2-thienyl	CC(=N)OCc1cccs1	CC(=N)[O] + [CH2]c1cccs1	64.3
4-methoxyphenyl	COc1ccc(COC(C)=N)cc1	[CH2]c1ccc(OC)cc1 + CC(=N)[O]	64.7
4-cyanophenyl	CC(=N)OCc1ccc(C#N)cc1	CC(=N)[O] + [CH2]c1ccc(C#N)cc1	66.4
4-nitrophenyl	CC(=N)OCc1ccc([N+](=O)[O-])cc1	CC(=N)[O] + [CH2]c1ccc([N+](=O)[O-])cc1	66.4
4-pyridyl	CC(=N)OCc1ccncc1	CC(=N)[O] + [CH2]c1ccncc1	67.7
formyl	CC(=N)OCC=O	CC(=N)[O] + [CH2]C=O	71.4
methylthio	CSCOC(C)=N	[CH2]SC + CC(=N)[O]	71.4
carboxy	CC(=N)OCC(=O)O	CC(=N)[O] + [CH2]C(=O)O	74.0
chloro	CC(=N)OCCl	CC(=N)[O] + [CH2]Cl	76.5
methylsulfinyl	CC(=N)OCS(C)=O	CC(=N)[O] + [CH2]S(C)=O	76.8
oxiranyl	CC(=N)OCC1CO1	CC(=N)[O] + [CH2]C1CO1	76.8
H	COC(C)=N	[CH3] + CC(=N)[O]	78.3
chloromethyl	CC(=N)OCCCl	CC(=N)[O] + [CH2]CCl	79.1
cyclobutyl	CC(=N)OCC1CCC1	CC(=N)[O] + [CH2]C1CCC1	79.3
methoxy	COCOC(C)=N	[CH2]OC + CC(=N)[O]	80.4
allyl	C=CCCOC(C)=N	[CH2]CC=C + CC(=N)[O]	80.4
propargyl	C#CCCOC(C)=N	C#CC[CH2] + CC(=N)[O]	80.7
acetoxy	CC(=N)OCOC(C)=O	CC(=N)[O] + [CH2]OC(C)=O	80.8
cyanomethyl	CC(=N)OCCC#N	CC(=N)[O] + [CH2]CC#N	81.1
hydroxymethyl	CC(=N)OCCO	CC(=N)[O] + [CH2]CO	82.3

Proton affinity:

substituent	molecule	product	proton affinity (kcal/mol)
cyano	CN(C)c1ccnc(C#N)n1	CN(C)c1cc[nH+]c(C#N)n1	221.6
nitro	CN(C)c1ccnc([N+](=O)[O-])n1	CN(C)c1cc[nH+]c([N+](=O)[O-])n1	222.8
chloro	CN(C)c1ccnc(Cl)n1	CN(C)c1cc[nH+]c(Cl)n1	229.1
bromo	CN(C)c1ccnc(Br)n1	CN(C)c1cc[nH+]c(Br)n1	229.8
carboxy	CN(C)c1ccnc(C(=O)O)n1	CN(C)c1cc[nH+]c(C(=O)O)n1	230.9
H	CN(C)c1ccncn1	CN(C)c1cc[nH+]cn1	233.8
ethynyl	C#Cc1nccc(N(C)C)n1	C#Cc1nc(N(C)C)cc[nH+]1	234.3
carbamoyl	CN(C)c1ccnc(C(N)=O)n1	CN(C)c1cc[nH+]c(C(N)=O)n1	236.8
vinyl	C=Cc1nccc(N(C)C)n1	C=Cc1nc(N(C)C)cc[nH+]1	236.8
amino	CN(C)c1ccnc(N)n1	CN(C)c1cc[nH+]c(N)n1	237.3
methyl	Cc1nccc(N(C)C)n1	Cc1nc(N(C)C)cc[nH+]1	237.7
hydroxymethyl	CN(C)c1ccnc(CO)n1	CN(C)c1cc[nH+]c(CO)n1	237.7
phenyl	CN(C)c1ccnc(-c2ccccc2)n1	CN(C)c1cc[nH+]c(-c2ccccc2)n1	237.9
ethyl	CCc1nccc(N(C)C)n1	CCc1nc(N(C)C)cc[nH+]1	238.3
cyclopropyl	CN(C)c1ccnc(C2CC2)n1	CN(C)c1cc[nH+]c(C2CC2)n1	239.5
tert-butyl	CN(C)c1ccnc(C(C)(C)C)n1	CN(C)c1cc[nH+]c(C(C)(C)C)n1	239.9
benzyl	CN(C)c1ccnc(Cc2ccccc2)n1	CN(C)c1cc[nH+]c(Cc2ccccc2)n1	241.6
dimethylamino	CN(C)c1ccnc(N(C)C)n1	CN(C)c1cc[nH+]c(N(C)C)n1	241.7
acetamido	CC(=O)Nc1nccc(N(C)C)n1	CC(=O)Nc1nc(N(C)C)cc[nH+]1	242.7
aminomethyl	CN(C)c1ccnc(CN)n1	CN(C)c1cc[nH+]c(CN)n1	243.8

substituent	molecule	product	proton affinity (kcal/mol)
cyano	N#Cc1ccc(S)nn1	N#Cc1ccc(S)n[nH+]1	205.5
nitro	O=[N+]([O-])c1ccc(S)nn1	O=[N+]([O-])c1ccc(S)n[nH+]1	205.7
trifluoromethyl	FC(F)(F)c1ccc(S)nn1	FC(F)(F)c1ccc(S)n[nH+]1	209.4
methylsulfonyl	CS(=O)(=O)c1ccc(S)nn1	CS(=O)(=O)c1ccc(S)n[nH+]1	212.0
formyl	O=Cc1ccc(S)nn1	O=Cc1ccc(S)n[nH+]1	212.7
chloro	Sc1ccc(Cl)nn1	Sc1ccc(Cl)[nH+]n1	213.9
carboxy	O=C(O)c1ccc(S)nn1	O=C(O)c1ccc(S)n[nH+]1	214.4
bromo	Sc1ccc(Br)nn1	Sc1ccc(Br)[nH+]n1	215.0
H	Sc1cccnn1	Sc1ccc[nH+]n1	218.7
methoxy	COc1ccc(S)nn1	COc1ccc(S)n[nH+]1	220.4
methylthio	CSc1ccc(S)nn1	CSc1ccc(S)n[nH+]1	222.4
vinyl	C=Cc1ccc(S)nn1	C=Cc1ccc(S)n[nH+]1	223.4
methyl	Cc1ccc(S)nn1	Cc1ccc(S)n[nH+]1	223.7
ethyl	CCc1ccc(S)nn1	CCc1ccc(S)n[nH+]1	224.9
amino	Nc1ccc(S)nn1	Nc1ccc(S)n[nH+]1	225.6
cyclopropyl	Sc1ccc(C2CC2)nn1	Sc1ccc(C2CC2)[nH+]n1	225.8
isopropyl	CC(C)c1ccc(S)nn1	CC(C)c1ccc(S)n[nH+]1	226.4
phenyl	Sc1ccc(-c2ccccc2)nn1	Sc1ccc(-c2ccccc2)[nH+]n1	226.5
aminomethyl	NCc1ccc(S)nn1	NCc1ccc(S)n[nH+]1	230.5
dimethylamino	CN(C)c1ccc(S)nn1	CN(C)c1ccc(S)n[nH+]1	232.5